## Conformers, computed (isolated molecules, atoms numbered as in the SMILES, hydrogens last, ±0.1 kcal/mol)

### COC(=O)C/C(=N/O)c1ccncc1

conformer,shape,energy above the lowest (kcal/mol)
1,C1-O2-C3-O4 1°; O2-C3-C5-C6 -164°; C3-C5-C6-N7 -115°; C6-N7-O8-H20 178°; C5-C6-C9-C10 52°,0.00
2,C1-O2-C3-O4 -1°; O2-C3-C5-C6 -43°; C3-C5-C6-N7 131°; C6-N7-O8-H20 -177°; C5-C6-C9-C10 143°,0.02
3,C1-O2-C3-O4 1°; O2-C3-C5-C6 -163°; C3-C5-C6-N7 -114°; C6-N7-O8-H20 179°; C5-C6-C9-C10 -119°,0.03
4,C1-O2-C3-O4 1°; O2-C3-C5-C6 -171°; C3-C5-C6-N7 -112°; C6-N7-O8-H20 179°; C5-C6-C9-C10 55°,0.04

### COC(=O)C/C(=N\O)c1ccncc1

conformer,shape,energy above the lowest (kcal/mol)
1,C1-O2-C3-O4 -1°; O2-C3-C5-C6 -45°; C3-C5-C6-N7 125°; C6-N7-O8-H20 179°; C5-C6-C9-C10 167°,0.00
2,C1-O2-C3-O4 1°; O2-C3-C5-C6 44°; C3-C5-C6-N7 -118°; C6-N7-O8-H20 -180°; C5-C6-C9-C10 6°,0.01
3,C1-O2-C3-O4 0°; O2-C3-C5-C6 154°; C3-C5-C6-N7 -79°; C6-N7-O8-H20 178°; C5-C6-C9-C10 -29°,0.03
4,C1-O2-C3-O4 -1°; O2-C3-C5-C6 -34°; C3-C5-C6-N7 -73°; C6-N7-O8-H20 180°; C5-C6-C9-C10 153°,0.32

### CC(=O)[C@H]1CCN(C(C)(C)C)C(=O)C1

conformer,shape,energy above the lowest (kcal/mol)
1,C1-C2-C4-C5 -163°; C6-N7-C8-C9 -23°,0.00
2,C1-C2-C4-C5 180°; C6-N7-C8-C9 -100°,0.01
3,C1-C2-C4-C5 162°; C6-N7-C8-C9 -99°,0.05
4,C1-C2-C4-C5 85°; C6-N7-C8-C9 96°,0.54